Computed conformers (isolated molecules, atoms numbered as in the SMILES, hydrogens last, machine-learned potential, ±0.004 eV)

CC(=O)OCCCC(C)C

conformer: shape | energy above the lowest (eV)
1: C1-C2-O4-C5 -180°; C2-O4-C5-C6 179°; O4-C5-C6-C7 -64°; C5-C6-C7-C8 -173°; C6-C7-C8-C9 175° | 0.000
2: C1-C2-O4-C5 178°; C2-O4-C5-C6 -83°; O4-C5-C6-C7 -178°; C5-C6-C7-C8 174°; C6-C7-C8-C9 -175° | 0.000
3: C1-C2-O4-C5 -179°; C2-O4-C5-C6 83°; O4-C5-C6-C7 60°; C5-C6-C7-C8 -176°; C6-C7-C8-C9 175° | 0.004
4: C1-C2-O4-C5 -180°; C2-O4-C5-C6 180°; O4-C5-C6-C7 180°; C5-C6-C7-C8 175°; C6-C7-C8-C9 -175° | 0.004
5: C1-C2-O4-C5 -178°; C2-O4-C5-C6 -177°; O4-C5-C6-C7 59°; C5-C6-C7-C8 56°; C6-C7-C8-C9 -180° | 0.008

C=C(C)C/C(=N/C)C(C)=O

1: C1-C2-C4-C5 121°; C2-C4-C5-N6 126°; C4-C5-C8-C9 -60° | 0.000
2: C1-C2-C4-C5 14°; C2-C4-C5-N6 -118°; C4-C5-C8-C9 39° | 0.028
3: C1-C2-C4-C5 112°; C2-C4-C5-N6 117°; C4-C5-C8-C9 96° | 0.047

C=C(C)C/C(=N\C)C(C)=O

1: C1-C2-C4-C5 121°; C2-C4-C5-N6 -76°; C4-C5-C8-C9 179° | 0.000
2: C1-C2-C4-C5 10°; C2-C4-C5-N6 -89°; C4-C5-C8-C9 -173° | 0.001
3: C1-C2-C4-C5 122°; C2-C4-C5-N6 -79°; C4-C5-C8-C9 -180° | 0.002
4: C1-C2-C4-C5 -107°; C2-C4-C5-N6 -103°; C4-C5-C8-C9 -168° | 0.041

C=C[C@@H](F)N/C=C\SC

1: C1-C2-C3-F4 -1°; C2-C3-N5-C6 171°; C3-N5-C6-C7 155°; C6-C7-S8-C9 -121° | 0.000
2: C1-C2-C3-F4 -145°; C2-C3-N5-C6 170°; C3-N5-C6-C7 155°; C6-C7-S8-C9 -120° | 0.002
3: C1-C2-C3-F4 -2°; C2-C3-N5-C6 170°; C3-N5-C6-C7 159°; C6-C7-S8-C9 84° | 0.018
4: C1-C2-C3-F4 3°; C2-C3-N5-C6 -55°; C3-N5-C6-C7 -159°; C6-C7-S8-C9 -85° | 0.037
5: C1-C2-C3-F4 114°; C2-C3-N5-C6 172°; C3-N5-C6-C7 162°; C6-C7-S8-C9 82° | 0.050

O=C(O)/C=C/C(=O)CCl

1: O1-C2-O3-H10 0°; O1-C2-C4-C5 3°; C4-C5-C6-O7 3°; C5-C6-C8-Cl9 55° | 0.000
2: O1-C2-O3-H10 0°; O1-C2-C4-C5 -179°; C4-C5-C6-O7 2°; C5-C6-C8-Cl9 54° | 0.014
3: O1-C2-O3-H10 0°; O1-C2-C4-C5 1°; C4-C5-C6-O7 -175°; C5-C6-C8-Cl9 69° | 0.026
4: O1-C2-O3-H10 0°; O1-C2-C4-C5 0°; C4-C5-C6-O7 180°; C5-C6-C8-Cl9 -179° | 0.065
5: O1-C2-O3-H10 0°; O1-C2-C4-C5 180°; C4-C5-C6-O7 180°; C5-C6-C8-Cl9 -180° | 0.069

O=C(O)/C=C\C(=O)CCl

1: O1-C2-O3-H10 1°; O1-C2-C4-C5 -3°; C4-C5-C6-O7 -102°; C5-C6-C8-Cl9 53° | 0.000
2: O1-C2-O3-H10 0°; O1-C2-C4-C5 -4°; C4-C5-C6-O7 110°; C5-C6-C8-Cl9 -23° | 0.008
3: O1-C2-O3-H10 179°; O1-C2-C4-C5 -180°; C4-C5-C6-O7 -1°; C5-C6-C8-Cl9 57°; hydrogen bond O3-H···O7 1.65 Å | 0.040
4: O1-C2-O3-H10 1°; O1-C2-C4-C5 -4°; C4-C5-C6-O7 -102°; C5-C6-C8-Cl9 177° | 0.063
5: O1-C2-O3-H10 2°; O1-C2-C4-C5 -175°; C4-C5-C6-O7 96°; C5-C6-C8-Cl9 -48° | 0.085